Reaction energies (calculated, gas phase, 298.15 K, ±0.017 to 0.04 eV)

| reaction | type | heat of reaction (eV) | ΔG (eV) |
| --- | --- | --- | --- |
| [O-][O+]=Cc1ccncc1 + chlorine, ClCl → [O-][O+]=Cc1ccncc1Cl + hydrogen chloride, Cl | chlorination of the aromatic ring | -1.175 | -1.156 |
| [O-][O+]=Cc1ccncc1 + nitric acid, O[N+](=O)[O-] → O=[N+]([O-])c1cnccc1C=[O+][O-] + water, O | nitration of the aromatic ring with nitric acid | -0.969 | -0.925 |
| [O-][O+]=Cc1ccncc1 + methane, C → C=[O+][O-] + Cc1ccncc1 | exchange of groups with methane | 0.454 | 0.334 |
| [O-][O+]=Cc1ccncc1 + chlorine, ClCl → [O-][O+]=Cc1ccnc(Cl)c1 + hydrogen chloride, Cl | chlorination of the aromatic ring | -1.267 | -1.258 |
| COc1ccc(C(F)(F)F)cc1S + methane, C → COc1ccc(C)cc1S + fluoroform, FC(F)F | exchange of groups with methane | 0.258 | 0.148 |
| COc1ccc(C(F)(F)F)cc1S + chlorine, ClCl → COc1ccc(C(F)(F)F)c(Cl)c1S + hydrogen chloride, Cl | chlorination of the aromatic ring | -1.123 | -1.071 |
| COc1ccc(C(F)(F)F)cc1S + chlorine, ClCl → COc1cc(Cl)c(C(F)(F)F)cc1S + hydrogen chloride, Cl | chlorination of the aromatic ring | -1.124 | -1.093 |
| COc1ccc(C(F)(F)F)cc1S + nitric acid, O[N+](=O)[O-] → COc1cc([N+](=O)[O-])c(C(F)(F)F)cc1S + water, O | nitration of the aromatic ring with nitric acid | -0.977 | -0.891 |
| CN=CC1CCC1 + hydrogen, [H][H] → CCCCC=NC | opening of the four-membered ring with hydrogen | -1.458 | -1.141 |
| CN=CC1CCC1 + hydrogen, [H][H] → CCC(C)C=NC | opening of the four-membered ring with hydrogen | -1.536 | -1.229 |
| CN=CC1CCC1 + hydrogen, [H][H] → CNCC1CCC1 | hydrogenation of the C=N bond | -0.840 | -0.459 |
| CN=CC1CCC1 + methane, C → C=NC + methylcyclobutane, CC1CCC1 | exchange of groups with methane | 0.350 | 0.283 |
| C=CCOC=CNC(C)=O + water, O → CC(=O)NC=COCC(C)O | addition of water to the C=C bond | -0.602 | -0.119 |
| C=CCOC=CNC(C)=O + hydrogen, [H][H] → C=CCOCCNC(C)=O | hydrogenation of the C=C bond | -1.064 | -0.699 |
| C=CCOC=CNC(C)=O + hydrogen chloride, Cl → CC(=O)NC=COCC(C)Cl | addition of hydrogen chloride to the C=C bond | -0.756 | -0.304 |
| C=CCOC=CNC(C)=O + water, O → C=CCOC=CN + acetic acid, CC(=O)O | hydrolysis of the C(=O)-N bond | 0.215 | 0.163 |
| Cc1ccc(CC(=O)CC(N)=O)cc1 + water, O → Cc1ccc(CC(=O)CC(=O)O)cc1 + ammonia, N | hydrolysis of the C(=O)-N bond | 0.120 | 0.118 |
| Cc1ccc(CC(=O)CC(N)=O)cc1 + chlorine, ClCl → Cc1ccc(CC(=O)CC(N)=O)cc1Cl + hydrogen chloride, Cl | chlorination of the aromatic ring | -1.299 | -1.241 |
| Cc1ccc(CC(=O)CC(N)=O)cc1 + methane, C → CC(=O)Cc1ccc(C)cc1 + acetamide, CC(N)=O | exchange of groups with methane | 0.144 | -0.044 |
| Cc1ccc(CC(=O)CC(N)=O)cc1 + nitric acid, O[N+](=O)[O-] → Cc1ccc(CC(=O)CC(N)=O)cc1[N+](=O)[O-] + water, O | nitration of the aromatic ring with nitric acid | -1.209 | -1.091 |
| C=CC1CCCC(Br)C1 + ammonia, N → C=CC1CCCC(N)C1 + hydrogen bromide, Br | exchange of bromine for amino | 0.241 | 0.268 |
| C=CC1CCCC(Br)C1 + hydrogen chloride, Cl → C=CC1CCCC(Cl)C1 + hydrogen bromide, Br | exchange of bromine for chlorine | 0.083 | 0.082 |
| C=CC1CCCC(Br)C1 + hydrogen chloride, Cl → CC(Cl)C1CCCC(Br)C1 | addition of hydrogen chloride to the C=C bond | -0.757 | -0.269 |
| C=CC1CCCC(Br)C1 + hydrogen bromide, Br → CC(Br)C1CCCC(Br)C1 | addition of hydrogen bromide to the C=C bond | -0.841 | -0.347 |
| C=CCNC(=O)CC + methane, C → propene, C=CC + CCC(=O)NC | exchange of groups with methane | 0.160 | 0.050 |
| C=CCNC(=O)CC + water, O → C=CCN + propionic acid, CCC(=O)O | hydrolysis of the C(=O)-N bond | 0.217 | 0.176 |
| C=CCNC(=O)CC + water, O → CCC(=O)NCC(C)O | addition of water to the C=C bond | -0.666 | -0.141 |
| C=CCNC(=O)CC + hydrogen chloride, Cl → CCC(=O)NCCCCl | addition of hydrogen chloride to the C=C bond | -0.724 | -0.244 |
| CC(Cl)CO + methane, C → CC(C)Cl + methanol, CO | exchange of groups with methane | 0.285 | 0.194 |
| CC(Cl)CO + chlorine, ClCl → OCC(Cl)CCl + hydrogen chloride, Cl | chlorination of a saturated carbon | -1.172 | -1.149 |
| CC(Cl)CO + chlorine, ClCl → CC(Cl)(Cl)CO + hydrogen chloride, Cl | chlorination of a saturated carbon | -1.235 | -1.197 |
| CC(Cl)CO → C=C(C)Cl + water, O | loss of water | 0.408 | -0.079 |
| CSc1cccc(C(C)(C)C)c1N + hydrogen peroxide, OO → CS(=O)c1cccc(C(C)(C)C)c1N + water, O | oxidation of the sulfur atom with hydrogen peroxide | -2.277 | -2.188 |
| CSc1cccc(C(C)(C)C)c1N + methane, C → isobutane, CC(C)C + CSc1cccc(C)c1N | exchange of groups with methane | -0.078 | -0.184 |
| CSc1cccc(C(C)(C)C)c1N + chlorine, ClCl → CC(C)(C)c1cccc(SCCl)c1N + hydrogen chloride, Cl | chlorination of a saturated carbon | -1.181 | -1.141 |
| CSc1cccc(C(C)(C)C)c1N + methane, C → ethane, CC + CSc1cccc(C(C)C)c1N | exchange of groups with methane | 0.018 | -0.049 |
| CN(CCN)C(=O)Cc1ccccc1 + chlorine, ClCl → CN(CC(N)Cl)C(=O)Cc1ccccc1 + hydrogen chloride, Cl | chlorination of a saturated carbon | -1.479 | -1.456 |
| CN(CCN)C(=O)Cc1ccccc1 + water, O → CNCCN + carboxymethylbenzene, O=C(O)Cc1ccccc1 | hydrolysis of the C(=O)-N bond | 0.351 | 0.243 |
| CN(CCN)C(=O)Cc1ccccc1 + chlorine, ClCl → CN(CCN)C(=O)Cc1ccccc1Cl + hydrogen chloride, Cl | chlorination of the aromatic ring | -1.266 | -1.249 |
| CN(CCN)C(=O)Cc1ccccc1 + chlorine, ClCl → NCCN(CCl)C(=O)Cc1ccccc1 + hydrogen chloride, Cl | chlorination of a saturated carbon | -1.339 | -1.315 |
| NCCC(=O)CS + methane, C → CCS + NCCC=O | exchange of groups with methane | 0.384 | 0.301 |
| NCCC(=O)CS + water, O → NCCC(O)(O)CS | hydration of the carbonyl group | -0.320 | 0.210 |
| NCCC(=O)CS + methylamine, CN → CN=C(CS)CCN + water, O | imine formation with methylamine | 0.028 | 0.092 |
| NCCC(=O)CS + chlorine, ClCl → NC(Cl)CC(=O)CS + hydrogen chloride, Cl | chlorination of a saturated carbon | -1.489 | -1.465 |
| O=C(O)C1CCN(C(=O)O)C1 + chlorine, ClCl → O=C(O)N1CCC(Cl)(C(=O)O)C1 + hydrogen chloride, Cl | chlorination of a saturated carbon | -1.175 | -1.143 |
| O=C(O)C1CCN(C(=O)O)C1 + methanol, CO → COC(=O)C1CCN(C(=O)O)C1 + water, O | esterification with methanol | -0.227 | -0.169 |
| O=C(O)C1CCN(C(=O)O)C1 → O=C(O)N1CCCC1 + carbon dioxide, O=C=O | loss of carbon dioxide | -0.284 | -0.759 |
| O=C(O)C1CCN(C(=O)O)C1 + chlorine, ClCl → O=C(O)C1CC(Cl)N(C(=O)O)C1 + hydrogen chloride, Cl | chlorination of a saturated carbon | -1.388 | -1.370 |